## Bond strengths (computed, isolated molecules, 298.15 K, ±0.5 kcal/mol)

### C#CCCC(=O)OC=C

| bond | radicals formed | bond dissociation enthalpy (kcal/mol) |
| --- | --- | --- |
| C-H | [C]#CCCC(=O)OC=C + hydrogen atom ([H]) | 133.4 |
| C-C | [C]#C + [CH2]CC(=O)OC=C | 124.9 |
| C-H | [CH]=COC(=O)CCC#C + hydrogen atom ([H]) | 114.2 |
| C-H | C#CCCC(=O)O[C]=C + hydrogen atom ([H]) | 113.0 |
| C-O | C#CCCC([O])=O + vinyl radical ([CH]=C) | 101.5 |
| C-H | C#CC[CH]C(=O)OC=C + hydrogen atom ([H]) | 95.0 |
| C-C | C#CC[CH2] + C=CO[C]=O | 94.6 |
| C-H | C#C[CH]CC(=O)OC=C + hydrogen atom ([H]) | 89.6 |
| C-O | C#CCC[C]=O + C=C[O] | 76.4 |
| C-C | C#C[CH2] + [CH2]C(=O)OC=C | 74.8 |

### C=COC(=O)CBr

| bond | radicals formed | bond dissociation enthalpy (kcal/mol) |
| --- | --- | --- |
| C-H | [CH]=COC(=O)CBr + hydrogen atom ([H]) | 114.3 |
| C-H | C=[C]OC(=O)CBr + hydrogen atom ([H]) | 113.4 |
| C-O | vinyl radical ([CH]=C) + [O]C(=O)CBr | 100.8 |
| C-H | C=COC(=O)[CH]Br + hydrogen atom ([H]) | 92.6 |
| C-C | C=CO[C]=O + [CH2]Br | 88.9 |
| C-O | C=C[O] + O=[C]CBr | 73.6 |
| C-Br | [CH2]C(=O)OC=C + bromine atom ([Br]) | 62.2 |